Computed heats of reaction (gas phase, 298.15 K, ±2 kJ/mol)

reaction: type; reaction enthalpy (kJ/mol)
- CC(=O)C1CCC1O = CC(=O)C1=CCC1 + O: reverse of the addition of water to the C=C bond; 60
- CC(=O)C1=CCC1Cl + Cl = CC(=O)C1=CCC1 + ClCl: reverse of the chlorination of a saturated carbon; 122
- CC(O)(O)C1=CCC1 = CC(=O)C1=CCC1 + O: reverse of the hydration of the carbonyl group; 11
- CC(=O)C1(Cl)CCC1 = CC(=O)C1=CCC1 + Cl: reverse of the addition of hydrogen chloride to the C=C bond; 68
- CC(=O)C1(Br)CCC1 = CC(=O)C1=CCC1 + Br: reverse of the addition of hydrogen bromide to the C=C bond; 76
- CC(=O)C1=CC(Cl)C1 + Cl = CC(=O)C1=CCC1 + ClCl: reverse of the chlorination of a saturated carbon; 124
- CC(=O)C1(Br)CCC1Br = CC(=O)C1=CCC1 + BrBr: reverse of the addition of bromine to the C=C bond; 128
- CC(=O)C1CCC1Cl = CC(=O)C1=CCC1 + Cl: reverse of the addition of hydrogen chloride to the C=C bond; 73
- CC(O)(O)C1C=C(F)C1 = CC(=O)C1C=C(F)C1 + O: reverse of the hydration of the carbonyl group; 32
- CC + O=CC1C=C(F)C1 = CC(=O)C1C=C(F)C1 + C: reverse of the exchange of groups with methane; -43
- CC(O)(C#N)C1C=C(F)C1 = CC(=O)C1C=C(F)C1 + C#N: reverse of the addition of hydrogen cyanide to the carbonyl group; 53
- CC(=O)C1CC(O)(F)C1 = CC(=O)C1C=C(F)C1 + O: reverse of the addition of water to the C=C bond; 103
- COC(C)(O)C1C=C(F)C1 = CC(=O)C1C=C(F)C1 + CO: reverse of the addition of methanol to the carbonyl group; 47
- CC(=O)C1CC(F)(Cl)C1 = CC(=O)C1C=C(F)C1 + Cl: reverse of the addition of hydrogen chloride to the C=C bond; 90
- CC(=O)C1C=C(F)C1Cl + Cl = CC(=O)C1C=C(F)C1 + ClCl: reverse of the chlorination of a saturated carbon; 118
- CC(=O)C1CC(F)C1 = CC(=O)C1C=C(F)C1 + [H][H]: reverse of the hydrogenation of the C=C bond; 141
- CC(=O)NC1C=CC1Cl + Cl = CC(=O)NC1C=CC1 + ClCl: reverse of the chlorination of a saturated carbon; 130
- CC(=O)NC1CC(O)C1 = CC(=O)NC1C=CC1 + O: reverse of the addition of water to the C=C bond; 66
- CC(=O)NC1CCC1O = CC(=O)NC1C=CC1 + O: reverse of the addition of water to the C=C bond; 83
- CC(=O)NC1CCC1Br = CC(=O)NC1C=CC1 + Br: reverse of the addition of hydrogen bromide to the C=C bond; 98
- CC(=O)NC1CCC1 = CC(=O)NC1C=CC1 + [H][H]: reverse of the hydrogenation of the C=C bond; 140
- CC(=O)NC1CC(Br)C1Br = CC(=O)NC1C=CC1 + BrBr: reverse of the addition of bromine to the C=C bond; 143
- CC(=O)NC1CC(Cl)C1 = CC(=O)NC1C=CC1 + Cl: reverse of the addition of hydrogen chloride to the C=C bond; 86
- CC + O=CNC1C=CC1 = CC(=O)NC1C=CC1 + C: reverse of the exchange of groups with methane; -37
- CC(C)(C)C1CCC1Cl = CC(C)(C)C1=CCC1 + Cl: reverse of the addition of hydrogen chloride to the C=C bond; 77
- CC(C)(C)C1CCC1O = CC(C)(C)C1=CCC1 + O: reverse of the addition of water to the C=C bond; 54
- CC(C)(C)C1=CCC1Cl + Cl = CC(C)(C)C1=CCC1 + ClCl: reverse of the chlorination of a saturated carbon; 131
- CC(C)(C)C1CCC1Br = CC(C)(C)C1=CCC1 + Br: reverse of the addition of hydrogen bromide to the C=C bond; 84
- CC(C)(C)C1(O)CCC1 = CC(C)(C)C1=CCC1 + O: reverse of the addition of water to the C=C bond; 56
- CC(C)(C)C1(Br)CCC1Br = CC(C)(C)C1=CCC1 + BrBr: reverse of the addition of bromine to the C=C bond; 128
- CC(C)(C)C1(Cl)CCC1 = CC(C)(C)C1=CCC1 + Cl: reverse of the addition of hydrogen chloride to the C=C bond; 73
- CC + CC(C)C1=CCC1 = CC(C)(C)C1=CCC1 + C: reverse of the exchange of groups with methane; -24
- CC + CCC1C=C(N)C1 = CC(C)C1C=C(N)C1 + C: reverse of the exchange of groups with methane; -20
- CC(C)C1C=C(N)C1Cl + Cl = CC(C)C1C=C(N)C1 + ClCl: reverse of the chlorination of a saturated carbon; 135
- CC(C)C1CC(N)C1Cl = CC(C)C1C=C(N)C1 + Cl: reverse of the addition of hydrogen chloride to the C=C bond; 65
- CC(C)C1CC(N)C1 = CC(C)C1C=C(N)C1 + [H][H]: reverse of the hydrogenation of the C=C bond; 111
- CC(C)(Cl)C1C=C(N)C1 + Cl = CC(C)C1C=C(N)C1 + ClCl: reverse of the chlorination of a saturated carbon; 142
- CC(C)C1CC(N)(O)C1 = CC(C)C1C=C(N)C1 + O: reverse of the addition of water to the C=C bond; 65
- CC(C)C1CC(N)C1O = CC(C)C1C=C(N)C1 + O: reverse of the addition of water to the C=C bond; 41
- CC(C)C1CC(N)(Cl)C1 = CC(C)C1C=C(N)C1 + Cl: reverse of the addition of hydrogen chloride to the C=C bond; 81
- CC1C=C(C(N)=O)C1 = CC1C=C(C#N)C1 + O: reverse of the addition of water to the C≡N bond; 71
- CC1CC(O)(C#N)C1 = CC1C=C(C#N)C1 + O: reverse of the addition of water to the C=C bond; 52
- CC1CC(C#N)C1 = CC1C=C(C#N)C1 + [H][H]: reverse of the hydrogenation of the C=C bond; 133
- CC1CC(Cl)(C#N)C1 = CC1C=C(C#N)C1 + Cl: reverse of the addition of hydrogen chloride to the C=C bond; 60
- CC1CC(C#N)C1Br = CC1C=C(C#N)C1 + Br: reverse of the addition of hydrogen bromide to the C=C bond; 84
- CC1CC(C#N)C1O = CC1C=C(C#N)C1 + O: reverse of the addition of water to the C=C bond; 62
- N#CC1=CC(CCl)C1 + Cl = CC1C=C(C#N)C1 + ClCl: reverse of the chlorination of a saturated carbon; 117
- CC1C=C(C#N)C1Cl + Cl = CC1C=C(C#N)C1 + ClCl: reverse of the chlorination of a saturated carbon; 121
- CC1CC(C(N)=O)C1 = CC1C=C(C(N)=O)C1 + [H][H]: reverse of the hydrogenation of the C=C bond; 133
- CC1CC(Br)(C(N)=O)C1 = CC1C=C(C(N)=O)C1 + Br: reverse of the addition of hydrogen bromide to the C=C bond; 87
- CC1CC(C(N)=O)C1Cl = CC1C=C(C(N)=O)C1 + Cl: reverse of the addition of hydrogen chloride to the C=C bond; 86
- NC(=O)C1=CC(CCl)C1 + Cl = CC1C=C(C(N)=O)C1 + ClCl: reverse of the chlorination of a saturated carbon; 121
- CC1CC(O)(C(N)=O)C1 = CC1C=C(C(N)=O)C1 + O: reverse of the addition of water to the C=C bond; 72
- CC1CC(Cl)(C(N)=O)C1 = CC1C=C(C(N)=O)C1 + Cl: reverse of the addition of hydrogen chloride to the C=C bond; 81
- CC1CC(C(N)=O)C1Br = CC1C=C(C(N)=O)C1 + Br: reverse of the addition of hydrogen bromide to the C=C bond; 93
- CC1CC(Br)(C(N)=O)C1Br = CC1C=C(C(N)=O)C1 + BrBr: reverse of the addition of bromine to the C=C bond; 138
- CC1CC(Cl)C1 = CC1C=CC1 + Cl: reverse of the addition of hydrogen chloride to the C=C bond; 88
- CC1CCC1O = CC1C=CC1 + O: reverse of the addition of water to the C=C bond; 67
- CC1(Cl)C=CC1 + Cl = CC1C=CC1 + ClCl: reverse of the chlorination of a saturated carbon; 138
- CC1CCC1Br = CC1C=CC1 + Br: reverse of the addition of hydrogen bromide to the C=C bond; 98
- CC1CC(Br)C1Br = CC1C=CC1 + BrBr: reverse of the addition of bromine to the C=C bond; 151
- CC1CCC1Cl = CC1C=CC1 + Cl: reverse of the addition of hydrogen chloride to the C=C bond; 90
- CC1CCC1 = CC1C=CC1 + [H][H]: reverse of the hydrogenation of the C=C bond; 137
- CC1CC(O)C1 = CC1C=CC1 + O: reverse of the addition of water to the C=C bond; 65